# Conformers, calculated (isolated molecules, atoms numbered as in the SMILES, hydrogens last, ±0.1 kcal/mol)

## C=CCC/N=C(\CC=O)OC

| conformer | shape | energy above the lowest (kcal/mol) |
| --- | --- | --- |
| 1 | C1-C2-C3-C4 115°; C2-C3-C4-N5 65°; C3-C4-N5-C6 -113°; N5-C6-C7-C8 -80°; C6-C7-C8-O9 5° | 0.00 |
| 2 | C1-C2-C3-C4 -116°; C2-C3-C4-N5 -174°; C3-C4-N5-C6 -85°; N5-C6-C7-C8 108°; C6-C7-C8-O9 -117° | 0.03 |
| 3 | C1-C2-C3-C4 116°; C2-C3-C4-N5 -180°; C3-C4-N5-C6 -101°; N5-C6-C7-C8 -84°; C6-C7-C8-O9 126° | 0.46 |
| 4 | C1-C2-C3-C4 -122°; C2-C3-C4-N5 -63°; C3-C4-N5-C6 -178°; N5-C6-C7-C8 88°; C6-C7-C8-O9 -122° | 0.46 |
| 5 | C1-C2-C3-C4 -117°; C2-C3-C4-N5 -178°; C3-C4-N5-C6 172°; N5-C6-C7-C8 -91°; C6-C7-C8-O9 123° | 0.58 |

## C=CCC/N=C(/CCO)OC

| conformer | shape | energy above the lowest (kcal/mol) |
| --- | --- | --- |
| 1 | C1-C2-C3-C4 -115°; C2-C3-C4-N5 -174°; C3-C4-N5-C6 -85°; N5-C6-C7-C8 7°; C6-C7-C8-O9 -62°; hydrogen bond O9-H···N5 2.05 Å | 0.00 |
| 2 | C1-C2-C3-C4 114°; C2-C3-C4-N5 -180°; C3-C4-N5-C6 -87°; N5-C6-C7-C8 -8°; C6-C7-C8-O9 63°; hydrogen bond O9-H···N5 2.05 Å | 0.08 |
| 3 | C1-C2-C3-C4 126°; C2-C3-C4-N5 -57°; C3-C4-N5-C6 -81°; N5-C6-C7-C8 -9°; C6-C7-C8-O9 63°; hydrogen bond O9-H···N5 2.05 Å | 0.38 |
| 4 | C1-C2-C3-C4 3°; C2-C3-C4-N5 65°; C3-C4-N5-C6 87°; N5-C6-C7-C8 -1°; C6-C7-C8-O9 63°; hydrogen bond O9-H···N5 2.11 Å | 0.49 |
| 5 | C1-C2-C3-C4 0°; C2-C3-C4-N5 67°; C3-C4-N5-C6 145°; N5-C6-C7-C8 -10°; C6-C7-C8-O9 63°; hydrogen bond O9-H···N5 2.05 Å | 1.09 |

## C=CCC/N=C(\CCO)OC

| conformer | shape | energy above the lowest (kcal/mol) |
| --- | --- | --- |
| 1 | C1-C2-C3-C4 -118°; C2-C3-C4-N5 -64°; C3-C4-N5-C6 170°; N5-C6-C7-C8 174°; C6-C7-C8-O9 67° | 0.00 |
| 2 | C1-C2-C3-C4 -117°; C2-C3-C4-N5 -176°; C3-C4-N5-C6 -96°; N5-C6-C7-C8 157°; C6-C7-C8-O9 72° | 0.26 |

## C=CCC/N=C(\C[S@](C)=O)OC

| conformer | shape | energy above the lowest (kcal/mol) |
| --- | --- | --- |
| 1 | C1-C2-C3-C4 -118°; C2-C3-C4-N5 65°; C3-C4-N5-C6 -134°; N5-C6-C7-S8 83°; C6-C7-S8-C9 37° | 0.00 |
| 2 | C1-C2-C3-C4 115°; C2-C3-C4-N5 174°; C3-C4-N5-C6 116°; N5-C6-C7-S8 -73°; C6-C7-S8-C9 -65° | 1.30 |
| 3 | C1-C2-C3-C4 -121°; C2-C3-C4-N5 -63°; C3-C4-N5-C6 175°; N5-C6-C7-S8 87°; C6-C7-S8-C9 56° | 1.37 |
| 4 | C1-C2-C3-C4 -116°; C2-C3-C4-N5 -174°; C3-C4-N5-C6 -99°; N5-C6-C7-S8 -78°; C6-C7-S8-C9 -68° | 1.63 |
| 5 | C1-C2-C3-C4 0°; C2-C3-C4-N5 -177°; C3-C4-N5-C6 -99°; N5-C6-C7-S8 -79°; C6-C7-S8-C9 -66° | 2.07 |